Calculated geometry and vibrations (isolated molecules, Å, at the energy minimum)

**O[C@@H](Cl)C[SiH3], C2H7ClOSi**

12
O[C@@H](Cl)C[SiH3]
O 0.432 -1.097 1.273
C -0.538 -0.993 0.287
Cl -2.124 -1.642 0.897
C -0.671 0.453 -0.106
Si 0.970 1.194 -0.661
H 0.519 -2.019 1.527
H -0.318 -1.631 -0.568
H -1.058 1.015 0.745
H -1.398 0.536 -0.913
H 1.862 1.453 0.479
H 1.630 0.265 -1.601
H 0.694 2.465 -1.359

Frequencies (harmonic, cm-1): 79, 135, 164, 273, 351, 412, 462, 545, 606, 699, 795, 853, 945, 962, 971, 986, 1120, 1167, 1221, 1312, 1315, 1434, 1458, 2248, 2255, 2282, 3059, 3078, 3118, 3831
Zero-point energy: 228 kJ/mol
Entropy at 298.15 K (vibrations below 60 cm^-1 counted as 60): 349.9 J/(mol K)
Rotational constants (GHz): 7.555, 1.427, 1.257

**OC[C@@H](Cl)CBr, C3H6BrClO**

12
OC[C@@H](Cl)CBr
O 1.109 -1.188 -0.921
C 1.160 -0.246 0.125
C -0.048 0.676 0.135
Cl -0.056 1.616 -1.404
C -1.374 -0.045 0.209
Br -1.589 -0.852 1.965
H 1.154 -0.704 -1.750
H 1.166 -0.813 1.054
H 2.067 0.359 0.080
H 0.042 1.408 0.934
H -2.204 0.640 0.088
H -1.425 -0.850 -0.516

Frequencies (harmonic, cm-1): 74, 150, 184, 230, 258, 344, 398, 597, 656, 721, 874, 926, 990, 1078, 1131, 1176, 1222, 1239, 1290, 1362, 1405, 1425, 1479, 1504, 3045, 3113, 3117, 3121, 3194, 3814
Zero-point energy: 240 kJ/mol
Entropy at 298.15 K (vibrations below 60 cm^-1 counted as 60): 365.4 J/(mol K)
Rotational constants (GHz): 3.345, 0.856, 0.732

**OC[C@@H](Cl)Cc1ccncc1, C8H10ClNO**

21
OC[C@@H](Cl)Cc1ccncc1
O 2.687 0.123 -0.921
C 1.629 1.050 -1.027
C 0.414 0.471 -1.730
Cl 0.871 0.112 -3.435
C -0.122 -0.807 -1.092
C -0.632 -0.545 0.297
C -1.919 -0.059 0.512
C -2.339 0.201 1.810
N -1.576 0.014 2.889
C -0.342 -0.451 2.676
C 0.170 -0.741 1.417
H 2.962 -0.103 -1.814
H 1.349 1.315 -0.009
H 1.943 1.958 -1.546
H -0.366 1.229 -1.788
H 0.678 -1.544 -1.068
H -0.924 -1.197 -1.717
H -2.593 0.107 -0.318
H -3.338 0.576 1.995
H 0.267 -0.601 3.559
H 1.182 -1.108 1.309

Frequencies (harmonic, cm-1): 41, 49, 86, 135, 210, 254, 266, 339, 364, 385, 401, 515, 572, 615, 678, 711, 763, 815, 859, 886, 892, 946, 982, 1000, 1006, 1009, 1075, 1092, 1111, 1130, 1186, 1224, 1237, 1245, 1260, 1274, 1345, 1355, 1376, 1404, 1428, 1447, 1492, 1507, 1531, 1611, 1648, 3043, 3069, 3092, 3108, 3126, 3170, 3173, 3186, 3193, 3809
Zero-point energy: 447 kJ/mol
Entropy at 298.15 K (vibrations below 60 cm^-1 counted as 60): 425.1 J/(mol K)
Rotational constants (GHz): 2.131, 0.511, 0.445

**OC[C@@H](S)Cl, C2H5ClOS**

10
OC[C@@H](S)Cl
O 0.590 -1.088 0.948
C -0.499 -0.701 0.145
C -0.241 0.608 -0.589
S 0.058 1.987 0.514
Cl 1.115 0.331 -1.750
H 1.330 -1.269 0.361
H -0.743 -1.470 -0.591
H -1.346 -0.560 0.812
H -1.099 0.874 -1.200
H 0.835 1.287 1.350

Frequencies (harmonic, cm-1): 134, 212, 278, 304, 326, 422, 572, 662, 714, 944, 954, 1032, 1118, 1208, 1254, 1281, 1392, 1424, 1501, 2696, 3040, 3120, 3122, 3808
Zero-point energy: 189 kJ/mol
Entropy at 298.15 K (vibrations below 60 cm^-1 counted as 60): 331.2 J/(mol K)
Rotational constants (GHz): 3.233, 2.797, 1.772

**OC[C@@H]([SiH3])Cl, C2H7ClOSi**

12
OC[C@@H]([SiH3])Cl
O -0.539 2.072 1.083
C -0.459 1.125 0.042
C 0.090 -0.213 0.499
Si 0.142 -1.534 -0.845
Cl 1.782 0.024 1.085
H 0.350 2.191 1.431
H 0.143 1.502 -0.791
H -1.479 0.976 -0.313
H -0.471 -0.554 1.369
H 0.967 -1.040 -1.960
H -1.237 -1.781 -1.313
H 0.713 -2.769 -0.286

Frequencies (harmonic, cm-1): 131, 141, 175, 190, 319, 380, 413, 561, 630, 702, 825, 934, 955, 960, 971, 1056, 1099, 1180, 1210, 1279, 1394, 1428, 1502, 2250, 2272, 2284, 3019, 3085, 3096, 3811
Zero-point energy: 229 kJ/mol
Entropy at 298.15 K (vibrations below 60 cm^-1 counted as 60): 349.1 J/(mol K)
Rotational constants (GHz): 3.741, 2.228, 1.480

**OCC[C@@H](Cl)COc1ccccc1, C10H13ClO2**

26
OCC[C@@H](Cl)COc1ccccc1
O -3.192 2.700 0.888
C -2.573 3.020 -0.349
C -1.441 2.066 -0.684
C -1.895 0.625 -0.800
Cl -2.902 0.408 -2.268
C -0.744 -0.354 -0.909
O -0.037 -0.275 0.315
C 1.068 -1.063 0.449
C 1.530 -1.936 -0.531
C 2.674 -2.694 -0.283
C 3.352 -2.588 0.922
C 2.879 -1.710 1.895
C 1.744 -0.950 1.665
H -2.551 2.833 1.588
H -2.200 4.047 -0.344
H -3.360 2.953 -1.097
H -0.961 2.371 -1.617
H -0.686 2.108 0.104
H -2.529 0.360 0.042
H -0.097 -0.081 -1.748
H -1.124 -1.365 -1.069
H 1.018 -2.038 -1.475
H 3.030 -3.372 -1.046
H 4.237 -3.180 1.104
H 3.397 -1.618 2.839
H 1.363 -0.267 2.409

Frequencies (harmonic, cm-1): 35, 39, 43, 94, 132, 144, 203, 235, 244, 262, 293, 392, 398, 420, 478, 514, 544, 594, 622, 702, 719, 765, 831, 838, 873, 882, 900, 978, 989, 998, 1014, 1038, 1045, 1082, 1100, 1106, 1135, 1143, 1171, 1174, 1196, 1240, 1261, 1281, 1314, 1331, 1346, 1360, 1383, 1410, 1419, 1427, 1476, 1492, 1519, 1520, 1536, 1638, 1653, 3019, 3028, 3038, 3077, 3083, 3116, 3123, 3185, 3191, 3205, 3212, 3220, 3841
Zero-point energy: 564 kJ/mol
Entropy at 298.15 K (vibrations below 60 cm^-1 counted as 60): 477.7 J/(mol K)
Rotational constants (GHz): 1.436, 0.296, 0.254